**Computed geometry (isolated molecules, Å, at the energy minimum)**

24
C11H8N2O3
C -0.140 -0.819 -1.986
C 1.337 -1.964 -0.527
O 3.245 0.075 1.808
C -1.481 1.185 -1.578
N 0.766 -1.678 -1.749
C -0.844 0.063 -1.041
C -2.117 2.101 -0.756
O 1.031 -2.953 0.115
C -2.135 1.884 0.623
H -0.450 -1.041 0.776
H 2.337 -0.051 -0.543
H -1.561 0.588 2.236
H -0.416 -0.690 -3.030
H 1.973 -2.628 1.565
O 2.448 -1.974 2.116
C -1.525 0.753 1.170
C -2.797 2.824 1.481
H -1.465 1.345 -2.648
N -3.333 3.584 2.172
H -2.599 2.974 -1.169
H 3.382 -1.458 -0.595
C -0.884 -0.153 0.341
C 2.750 -0.920 1.358
C 2.478 -1.049 -0.137

Structure: N#Cc1ccc(/C=N\C(=O)CC(=O)O)cc1

30
C13H15FO
C 1.029 -0.684 0.876
H -0.457 3.588 -0.522
F -0.051 2.443 1.968
C -2.112 1.616 1.042
H -0.259 2.565 -3.430
O -0.163 1.221 -1.952
C 0.354 -0.405 -0.308
C 1.822 -4.383 0.488
H 2.019 -2.169 2.061
C -0.288 2.510 -2.352
H 0.447 1.708 -0.043
H 2.766 -4.543 -0.035
H 0.445 -3.501 -1.682
H -0.370 -1.222 -2.152
H 1.192 0.108 1.596
H -2.306 0.540 -0.718
H 1.123 -5.144 0.143
C -0.189 0.983 -0.543
C 0.145 -1.431 -1.226
C 1.293 -3.002 0.224
C -1.427 2.374 2.127
C -1.615 1.059 -0.062
C -0.419 3.603 -1.599
H -1.620 1.906 3.093
H -0.486 4.556 -2.100
H -1.798 3.400 2.163
C 0.612 -2.712 -0.959
C 1.492 -1.968 1.137
H -3.179 1.523 1.215
H 2.000 -4.538 1.550

Structure: C=CO[C@@H](/C=C\CF)c1ccc(C)cc1

19
C6H11NO
C 0.393 -0.384 0.026
C -0.732 2.356 -1.784
N -0.018 -3.117 2.565
H 0.766 0.896 -2.246
H 0.225 -3.007 0.500
C 0.192 -2.399 1.396
H 0.455 1.582 0.747
C 0.270 -1.062 1.299
C 0.569 1.629 -1.462
H 0.424 -1.015 -0.859
H 0.382 -4.038 2.578
H -0.926 3.119 -1.022
H -1.787 0.884 -1.116
H 1.384 2.356 -1.469
H -0.660 2.856 -2.748
O -1.825 1.462 -1.884
H 0.170 -2.612 3.415
C 0.487 0.945 -0.133
H 0.232 -0.454 2.197

Structure: N/C=C/C=C/CCO

19
C6H11NO
H -1.183 -0.688 -3.134
C -0.011 -1.023 -0.758
C 0.064 -1.732 -1.902
H 0.481 -1.440 0.108
O 1.995 0.809 1.344
N -0.432 -1.357 -3.141
H 1.690 0.936 0.441
H -0.258 -0.517 1.934
H -1.116 0.864 2.607
H 1.263 0.950 3.211
C -0.378 0.564 1.861
C -0.669 0.263 -0.638
C -0.848 0.965 0.497
H -1.338 1.929 0.422
H 0.606 -2.667 -1.910
H -0.609 -2.115 -3.774
H 0.840 2.317 2.175
H -1.048 0.712 -1.550
C 0.952 1.228 2.205

Structure: N/C=C\C=C/CCO

20
C7H12O
H 2.070 1.443 -0.796
C -1.688 -1.168 0.044
H -3.223 -2.004 1.488
C -2.496 -1.612 0.821
H 2.004 -0.224 -1.379
H -1.306 1.425 0.819
H -1.164 -0.144 -1.706
C 0.881 -0.239 1.077
H 0.107 -0.298 1.847
C 0.291 0.366 -0.198
H -0.808 2.160 -0.709
C 1.409 0.669 -1.189
H 0.213 2.324 0.719
H 1.001 1.024 -2.137
O 1.474 -1.512 0.871
H -0.095 -1.464 -1.272
H 0.779 -2.170 0.937
C -0.673 -0.634 -0.863
H 1.672 0.416 1.444
C -0.448 1.643 0.181

Structure: C#CCC(C)(C)CO

37
C10H18N2O6S
C 0.272 -1.329 1.383
H 0.319 3.006 -1.228
S -1.056 -2.023 3.696
O 2.842 -1.082 -3.141
H 0.214 -1.728 -1.503
H -2.674 3.532 -3.109
C -1.965 3.635 -2.294
H -1.154 4.301 -2.602
O -0.075 -2.385 0.905
H -0.090 0.370 -2.761
C 1.390 -0.489 0.794
C 0.603 0.360 -1.921
H 2.150 -0.436 1.580
H -1.868 -3.404 2.154
H -0.946 0.358 -0.437
H 1.474 0.964 -2.191
N -2.226 -2.681 2.763
H -0.986 2.797 -0.046
C 1.061 -1.062 -1.633
H 2.256 -2.177 -0.235
H 0.455 1.389 1.374
C -0.399 -0.766 2.627
O 1.209 -2.465 -3.491
H 0.303 -0.201 3.240
H -2.471 4.073 -1.428
C 0.910 0.937 0.490
H 2.925 -0.608 -0.698
N 1.766 -1.586 -2.853
O -1.478 2.346 -1.997
H -3.009 -2.965 3.334
C 2.006 -1.138 -0.443
C -0.536 2.372 -0.953
O -1.728 -1.367 4.770
H 1.784 1.545 0.242
O 0.008 -2.938 3.951
C -0.062 0.958 -0.685
H -1.224 -0.111 2.346

Structure: COC[C@@H]1C[C@@H](C(=O)CS(N)(=O)=O)C[C@H]([N+](=O)[O-])C1